Geometry (calculated, isolated molecules, Å, at the energy minimum):

N[C@@H]1C(=O)NC(=O)[C@H]1B(O)O, C4H7BN2O4:

Rotational constants (GHz): 1.660, 0.935, 0.637

18
C4H7BN2O4
C 0.951 -1.714 -0.254
H -2.068 2.134 1.798
H 0.804 1.211 -0.506
N 1.772 -0.114 1.381
H 0.345 -2.135 -2.235
C 0.591 -0.558 0.668
H -0.198 -0.942 1.328
B -1.233 1.347 0.238
H -2.012 1.517 -1.512
O 1.624 -2.674 0.014
C -0.271 -0.240 -1.557
O -0.905 0.160 -2.510
O -1.303 1.600 1.573
H 2.245 -0.919 1.774
C 0.004 0.499 -0.271
N 0.330 -1.477 -1.472
H 1.501 0.485 2.149
O -2.175 1.821 -0.608

N[C@@H]1C(=O)NC(=O)[C@@H]1C(=O)O, C5H6N2O4:

Rotational constants (GHz): 1.861, 1.002, 0.701

17
C5H6N2O4
C 0.097 0.193 -1.827
N 1.357 0.428 -1.282
H -1.702 -1.589 0.239
H 1.420 0.215 2.314
H -0.322 1.656 0.643
O 2.334 0.598 0.794
N -1.061 -1.406 -0.522
C 1.354 0.531 0.082
H 2.203 0.412 -1.830
O -0.137 0.072 -2.998
O -1.511 -0.426 2.142
H -1.792 0.596 -0.864
H -1.453 -1.785 -1.374
C -0.405 -0.041 1.874
O 0.594 -0.076 2.749
C -0.096 0.591 0.525
C -0.879 0.031 -0.665